Proton affinities (computed, gas phase, 298.15 K, ±2 kJ/mol)

C#CN1CCC(C(C)=O)CC1=O:

ion formed: atom, proton affinity (kJ/mol)
C#CN1CCC(C(C)=O)CC1=[OH+]: O, 911
C#CN1CCC(C(C)=[OH+])CC1=O: O, 806

C#CN1CCC(C(F)(F)F)CC1=O:

C#CN1CCC(C(F)(F)F)CC1=[OH+]: O, 877

C#CN1CCC(C)CC1=O:

C#CN1CCC(C)CC1=[OH+]: O, 902

C#CN1CCC(C2CC2)CC1=O:

C#CN1CCC(C2CC2)CC1=[OH+]: O, 904

C#CN1CCC(C=C)CC1=O:

C#CN1CCC(C=C)CC1=[OH+]: O, 903

C#CN1CCC(CC)CC1=O:

C#CN1CCC(CC)CC1=[OH+]: O, 905